Calculated enthalpies of isomers (gas phase, 298.15 K)

**C14H20N4SSi (±4 kJ/mol)**

| isomer | enthalpy above the lowest of these (kJ/mol) |
| --- | --- |
| CN(C)/C(=C/c1ncsn1)c1cnccc1[Si](C)(C)C | 0.0 |
| C[Si](C)(CCS[C@@H]1CCc2[nH]nnc21)c1ccncc1 | 66.1 |

**C7H11BO4 (±0.9 kJ/mol)**

| isomer | enthalpy above the lowest of these (kJ/mol) |
| --- | --- |
| C=CO[C@@H](/C=C/B(O)O)C(C)=O | 2.5 |
| C=CO[C@@H](/C=C\B(O)O)C(C)=O | 0.0 |